Calculated electron affinities of radicals (gas phase, 298.15 K, ±0.5 kcal/mol)

radical: anion, electron affinity (kcal/mol)
- [CH2]C(=O)c1cocc1N: [CH2-]C(=O)c1cocc1N, 49.7
- CC(=O)c1cocc1[NH]: CC(=O)c1cocc1[NH-], 38.3
- CC(C)(C)[CH]C(=O)CCN: CC(C)(C)[CH-]C(=O)CCN, 46.2
- CC(C)(C)CC(=O)[CH]CN: CC(C)(C)CC(=O)[CH-]CN, 47.1
- CC(C)(C)CC(=O)CC[NH]: CC(C)(C)CC(=O)CC[NH-], 29.4
- CO[CH]C(=O)OCSC: CO[CH-]C(=O)OCSC, 38.2
- [NH]c1ccc(CCC2CO2)cc1: [NH-]c1ccc(CCC2CO2)cc1, 39.6